Calculated positions (Å), relaxed molecules. Atoms in no particular order

Positions:
O1 -0.828 -0.687 3.812
H2 -1.088 2.243 0.558
O3 -1.956 0.470 1.167
H4 0.770 2.348 -1.123
O5 -0.157 1.841 2.917
H6 -1.443 -1.236 -0.377
O7 0.716 -2.156 -4.516
C8 0.773 -0.256 2.076
H9 -0.589 -2.195 -2.520
H10 -0.455 1.175 3.552
H11 1.076 -0.771 1.168
H12 1.617 1.384 -3.255
C13 -0.300 -1.209 -2.193
H14 1.638 -0.178 2.736
O15 1.781 -0.314 -4.922
C16 0.957 0.825 -2.610
C17 -0.379 0.608 -0.604
C18 -0.769 -0.670 -1.002
O19 -0.450 -2.280 2.292
H20 1.136 1.721 1.361
C21 0.288 1.161 1.760
C22 0.481 1.348 -1.418
H23 -2.240 0.892 1.983
C24 0.557 -0.451 -2.974
C25 -0.254 -1.066 2.814
C26 -0.829 1.189 0.706
H27 -1.109 -2.719 2.848
N28 1.055 -1.016 -4.234

Bonds of each atom but hydrogen, with their lengths:
O1: C25 1.212
O3: H23 0.962, C26 1.414
O5: H10 0.967, C21 1.414
O7: N28 1.222
C8: H11 1.087, H14 1.091, C21 1.531, C25 1.502
C13: H9 1.078, C18 1.389, C24 1.385
O15: N28 1.222
C16: H12 1.079, C22 1.386, C24 1.386
C17: C18 1.394, C22 1.396, C26 1.502
C18: H6 1.079, C13 1.389, C17 1.394
O19: C25 1.336, H27 0.968
C21: O5 1.414, C8 1.531, H20 1.092, C26 1.536
C22: H4 1.082, C16 1.386, C17 1.396
C24: C13 1.385, C16 1.386, N28 1.468
C25: O1 1.212, C8 1.502, O19 1.336
C26: H2 1.095, O3 1.414, C17 1.502, C21 1.536
N28: O7 1.222, O15 1.222, C24 1.468

Double bonds: O1=C25, O15=N28
Aromatic bonds: C13:C18, C13:C24, C16:C22, C16:C24, C17:C18, C17:C22

SMILES: O=C(O)C[C@H](O)[C@H](O)c1ccc([N+](=O)[O-])cc1

Atoms in the order of the SMILES: O1, C25, O19, C8, C21, O5, C26, O3, C17, C22, C16, C24, N28, O15, O7, C13, C18

---

Positions:
C1 0.427 0.189 0.353
H2 -0.478 -0.019 -1.628
H3 -2.917 0.120 -1.112
O4 -1.249 -2.059 1.140
H5 -3.667 -0.756 0.255
C6 -2.753 -0.310 -0.128
C7 1.884 -0.234 0.449
N8 0.988 2.461 0.979
S9 -1.573 -1.655 -0.250
H10 2.959 -1.733 -0.552
C11 0.965 -1.568 -1.219
O12 2.730 0.226 1.177
O13 -0.648 2.122 -0.556
H14 0.909 3.456 0.885
H15 1.777 2.052 1.453
H16 -0.032 -0.125 1.300
C17 -0.151 -0.630 -0.787
C18 0.210 1.692 0.194
O19 0.920 -2.419 -2.063
H20 -2.382 0.448 0.559
N21 2.078 -1.255 -0.451

Bonds of each atom but hydrogen, with their lengths:
C1: C7 1.520, H16 1.098, C17 1.518, C18 1.527
O4: S9 1.483
C6: H3 1.086, H5 1.087, S9 1.793, H20 1.088
C7: C1 1.520, O12 1.207, N21 1.375
N8: H14 1.003, H15 1.007, C18 1.346
S9: O4 1.483, C6 1.793, C17 1.833
C11: C17 1.521, O19 1.199, N21 1.388
O12: C7 1.207
O13: C18 1.218
C17: C1 1.518, H2 1.090, S9 1.833, C11 1.521
C18: C1 1.527, N8 1.346, O13 1.218
O19: C11 1.199
N21: C7 1.375, H10 1.007, C11 1.388

Double bonds: O4=S9, C7=O12, C11=O19, O13=C18

SMILES: C[S@](=O)[C@@H]1C(=O)NC(=O)[C@H]1C(N)=O

Atoms in the order of the SMILES: C6, S9, O4, C17, C11, O19, N21, C7, O12, C1, C18, N8, O13